## Computed bond dissociation enthalpies (gas phase, 298.15 K, some bonds left out, ±0.6 kcal/mol)

### CS(=O)(=O)CC(=O)c1cccc(C=O)c1

bond	radicals formed	bond dissociation enthalpy (kcal/mol)
C-S	methyl radical, [CH3] + O=Cc1cccc(C(=O)C[S](=O)=O)c1	74.4
C-S	C[S](=O)=O + [CH2]C(=O)c1cccc(C=O)c1	64.4
C-C	[CH2]S(C)(=O)=O + O=[C]c1cccc(C=O)c1	85.9
C-C	CS(=O)(=O)C[C]=O + O=Cc1c[c]ccc1	100.4
C-C	CS(=O)(=O)CC(=O)c1c[c]ccc1 + formyl radical, [CH]=O	98.7
C-H	[CH2]S(=O)(=O)CC(=O)c1cccc(C=O)c1 + hydrogen atom, [H]	104.7
C-H	CS(=O)(=O)[CH]C(=O)c1cccc(C=O)c1 + hydrogen atom, [H]	99.4
C-H	CS(=O)(=O)CC(=O)c1[c]ccc(C=O)c1 + hydrogen atom, [H]	112.4
C-H	CS(=O)(=O)CC(=O)c1c[c]cc(C=O)c1 + hydrogen atom, [H]	113.2
C-H	CS(=O)(=O)CC(=O)c1cc[c]c(C=O)c1 + hydrogen atom, [H]	114.2
C-H	CS(=O)(=O)CC(=O)c1cccc([C]=O)c1 + hydrogen atom, [H]	91.4
C-H	CS(=O)(=O)CC(=O)c1[c]c(C=O)ccc1 + hydrogen atom, [H]	113.0

### CS(=O)(=O)C(=O)C(=O)C(=O)O

bond	radicals formed	bond dissociation enthalpy (kcal/mol)
C-S	C[S](=O)=O + O=[C]C(=O)C(=O)O	43.8
C-C	CS(=O)(=O)C(=O)[C]=O + O=[C]O	69.6
C-O	CS(=O)(=O)C(=O)C(=O)[C]=O + hydroxyl radical, [OH]	96.9
C-H	[CH2]S(=O)(=O)C(=O)C(=O)C(=O)O + hydrogen atom, [H]	104.7